Geometry, computed (isolated molecules, Å, at the energy minimum)

45
C17H22BClO4
H -1.30 0.13 2.85
C 3.35 -0.69 2.42
B -3.90 4.76 -4.30
H -3.39 6.05 -5.71
C -1.46 2.95 -1.94
H 4.38 -0.41 2.64
H -5.57 5.37 -5.17
C 1.37 -0.18 0.95
H 3.21 -4.94 2.50
H 3.68 -2.78 2.79
O 2.02 -6.38 1.78
C -2.32 2.19 -1.12
O 0.56 0.07 2.10
H 0.32 -1.94 0.24
H 2.77 1.26 1.68
O -5.26 4.79 -4.48
C -3.69 2.27 -1.35
H 3.41 0.18 0.45
C -1.96 3.76 -2.94
C 1.80 -4.03 1.15
C -1.81 1.37 -0.07
H 1.57 -4.86 3.12
H -1.28 4.34 -3.55
Cl 0.25 2.88 -1.68
C -0.82 -0.13 1.91
H 1.94 -1.75 -0.37
C 2.17 -5.04 2.22
H 1.01 0.45 0.13
H -1.05 -1.19 1.71
O -3.01 5.49 -5.03
H 2.77 -0.56 3.34
C 1.33 -1.65 0.53
C -4.20 3.08 -2.36
H 0.77 -4.24 0.82
H -4.36 1.70 -0.73
C 3.29 -2.15 1.99
C -1.38 0.68 0.83
H 3.94 -2.31 1.12
H -5.26 3.13 -2.53
H 1.24 -2.46 2.50
H 1.12 -6.50 1.49
C -3.34 3.84 -3.17
C 1.87 -2.58 1.61
C 2.78 0.23 1.34
H 2.45 -4.18 0.28

Structure: OCC[C@H]1CCC[C@H](OCC#Cc2ccc(B(O)O)cc2Cl)C1

45
C17H22BClO4
H 2.36 1.72 3.60
O 2.15 -1.87 1.25
O -3.25 1.97 -6.13
C -1.39 0.53 -4.44
H 4.27 0.30 2.57
C -0.47 -0.13 -3.63
C -1.44 0.32 2.86
Cl -2.70 -1.09 -0.45
H 2.62 1.46 1.02
C 0.98 0.79 2.24
C -0.85 -0.64 -2.38
C -0.16 -0.23 2.25
C 1.99 -2.45 -0.03
C -2.72 0.70 -4.03
H -2.17 -0.49 3.00
C 0.97 -1.81 -0.87
H 4.21 -1.45 2.72
H 0.13 -1.14 2.78
C 1.73 0.82 3.57
H -0.39 -0.55 1.23
C -2.17 -0.47 -1.98
C 0.12 -1.30 -1.56
H 3.17 -0.33 4.70
H 1.02 0.90 4.40
C 2.87 -0.63 1.26
C 2.62 -0.41 3.76
H 1.43 0.52 0.14
H 0.55 -0.25 -3.96
H -1.24 0.75 3.85
O -2.00 1.37 2.09
H 0.51 1.77 2.08
H -1.08 0.92 -5.40
H -4.10 0.29 -2.41
H 3.61 -0.66 0.45
B -3.73 1.46 -4.96
H -3.94 2.41 -6.63
C -3.09 0.19 -2.78
H -2.24 1.00 1.24
H 1.70 -3.48 0.15
O -5.05 1.64 -4.67
H 2.94 -2.45 -0.57
C 1.97 0.58 1.09
H 2.01 -1.31 3.83
C 3.60 -0.56 2.60
H -5.34 1.26 -3.84

Structure: OCC[C@H]1CCC[C@@H](OCC#Cc2ccc(B(O)O)cc2Cl)C1

23
C8H11NO3
C -1.07 -2.41 -2.91
C 0.07 0.44 0.35
H -1.13 -0.44 -3.69
H -2.38 -0.76 -2.45
O -0.48 -0.29 -1.78
H 1.68 3.83 2.37
H 0.16 2.09 3.06
H 0.91 0.92 -0.14
H -1.55 -2.75 -0.95
C 2.02 1.77 2.06
H 2.70 1.03 1.67
C -0.87 -0.31 -0.50
O -1.86 -0.89 -0.11
C -1.34 -0.92 -2.74
H -1.05 -4.14 -1.87
O -0.79 -2.86 -4.00
H -1.01 0.02 2.07
N -1.16 -3.15 -1.78
C 2.35 3.06 2.00
H 3.29 3.38 1.58
H 0.94 0.59 3.47
C -0.14 0.52 1.66
C 0.73 1.26 2.63

Structure: C=CC/C=C/C(=O)OCC(N)=O

23
C8H11NO3
N -2.12 1.59 -3.51
H 0.09 -1.39 2.64
H 0.90 -1.65 4.93
C 1.52 -1.20 4.17
H 1.52 1.74 1.97
C 1.89 -0.43 1.81
C 0.39 1.06 0.39
C -0.11 -0.02 -0.49
H -2.61 2.08 -4.24
C -1.36 -0.45 -2.43
C 1.26 0.87 1.39
H 2.90 -0.22 2.18
H 1.95 -1.11 0.97
C -2.13 0.24 -3.53
O -0.82 0.51 -1.52
O 0.05 -1.20 -0.35
H 0.00 2.04 0.19
H -1.64 2.09 -2.80
C 1.09 -1.05 2.92
O -2.69 -0.43 -4.38
H -0.57 -1.05 -2.87
H -2.04 -1.13 -1.90
H 2.51 -0.87 4.46

Structure: C=CC/C=C\C(=O)OCC(N)=O

32
C11H18O3
H -1.35 -0.37 -2.91
H 0.51 -2.65 -0.58
C 0.06 -1.75 -1.00
H -1.26 -1.60 -5.09
H 0.50 -1.43 -5.12
H 1.59 0.68 1.69
C 0.62 -0.25 3.38
H 1.33 -1.08 3.41
C 0.59 0.35 2.00
C -0.34 -0.54 -3.31
H 1.47 -1.49 -2.60
C -0.37 -1.55 -4.48
H -1.93 3.52 3.03
H -0.56 4.71 3.35
C 0.08 2.72 2.65
H -0.36 -0.62 3.65
O 1.17 0.36 -0.62
H -1.02 -1.84 -0.86
H 0.15 0.42 -3.45
H 0.51 -3.50 -3.71
C 0.54 -0.57 -0.19
H -1.09 -3.08 -3.09
H -0.44 1.80 0.81
C 0.40 -1.61 -2.47
C -0.14 -2.68 -3.44
H 1.08 3.07 2.44
H 0.92 0.50 4.11
O 0.18 -0.70 1.10
H -1.37 1.22 2.20
O -0.24 2.73 4.05
C -0.37 1.52 1.86
C -0.87 3.69 3.19

Structure: C[C@H](C[C@H]1CO1)OC(=O)CC1CCC1

29
C9H17FOS
C 0.44 -2.47 0.22
H 1.75 0.44 0.77
C -0.63 -0.21 -1.26
C -0.34 0.94 1.11
H 0.43 -3.53 0.46
C -0.27 2.28 0.38
C 0.64 -0.99 -1.58
H 1.05 0.00 -3.44
H -1.24 2.56 -0.05
C -1.19 1.12 2.36
H -1.31 0.18 2.89
C -1.04 -0.12 0.22
H -1.44 -0.70 -1.80
H 1.30 -2.00 0.69
H -0.54 0.80 -1.67
H 0.02 3.07 1.07
H -2.10 0.17 0.21
C 0.91 -1.01 -3.07
H -0.73 1.86 3.02
H 1.03 -0.37 2.17
F -2.46 1.59 2.04
H 0.47 2.25 -0.42
C 1.05 0.56 1.60
S -1.10 -1.80 0.93
O 0.52 -2.35 -1.17
H 1.50 -0.55 -1.06
H 1.44 1.34 2.24
H 0.07 -1.46 -3.59
H 1.80 -1.60 -3.28

Structure: C[C@H]1C[C@H](C(C)(C)CF)SCO1